Conformers of C[Si](C)(C)COCB(O)O, calculated (isolated molecules, atoms numbered as in the SMILES, hydrogens last, from a machine-learned potential, ±0.1 kcal/mol)

| conformer | shape | ΔE (kcal/mol) |
| --- | --- | --- |
| 1 | C1-Si2-C5-O6 -62°; Si2-C5-O6-C7 178°; C5-O6-C7-B8 179°; O6-C7-B8-O9 -2°; C7-B8-O9-H24 0°; hydrogen bond O9-H···O6 2.13 Å | 0.00 |
| 2 | C1-Si2-C5-O6 178°; Si2-C5-O6-C7 95°; C5-O6-C7-B8 -179°; O6-C7-B8-O9 -1°; C7-B8-O9-H24 0°; hydrogen bond O9-H···O6 2.12 Å | 2.11 |
| 3 | C1-Si2-C5-O6 -60°; Si2-C5-O6-C7 -171°; C5-O6-C7-B8 82°; O6-C7-B8-O9 -169°; C7-B8-O9-H24 3°; hydrogen bond O10-H···O6 2.23 Å | 3.97 |
| 4 | C1-Si2-C5-O6 58°; Si2-C5-O6-C7 97°; C5-O6-C7-B8 -178°; O6-C7-B8-O9 3°; C7-B8-O9-H24 -180° | 9.80 |